Reaction energies, calculated (gas phase, 298.15 K, ±0.03 eV):

| reaction | reaction enthalpy (eV) | ΔG (eV) | log10 K |
| --- | --- | --- | --- |
| CC(=O)Oc1ncccc1F + chlorine (ClCl) ⇌ O=C(CCl)Oc1ncccc1F + hydrogen chloride (Cl) | -0.971 | -0.937 | 15.8 |
| CC(=O)Oc1ncccc1F + nitric acid (O[N+](=O)[O-]) ⇌ CC(=O)Oc1ncc([N+](=O)[O-])cc1F + water (O) | -1.154 | -1.093 | 18.5 |
| CC(=O)Oc1ncccc1F + nitric acid (O[N+](=O)[O-]) ⇌ CC(=O)Oc1nc([N+](=O)[O-])ccc1F + water (O) | -1.178 | -1.114 | 18.8 |
| CC(=O)Oc1ncccc1F + methane (C) ⇌ ethane (CC) + O=COc1ncccc1F | 0.467 | 0.457 | -7.7 |
| CC(=O)Oc1ncccc1F + water (O) ⇌ acetic acid (CC(=O)O) + Oc1ncccc1F | -0.268 | -0.313 | 5.3 |
| CC(=O)Oc1ncccc1F + chlorine (ClCl) ⇌ CC(=O)Oc1nc(Cl)ccc1F + hydrogen chloride (Cl) | -1.264 | -1.239 | 20.9 |
| CC(=O)Oc1ncccc1F + chlorine (ClCl) ⇌ CC(=O)Oc1nccc(Cl)c1F + hydrogen chloride (Cl) | -1.138 | -1.115 | 18.8 |
| CC(=O)Oc1ncccc1N(C)C + chlorine (ClCl) ⇌ CC(=O)Oc1nccc(Cl)c1N(C)C + hydrogen chloride (Cl) | -1.136 | -1.116 | 18.9 |
| CC(=O)Oc1ncccc1N(C)C + chlorine (ClCl) ⇌ CC(=O)Oc1ncccc1N(C)CCl + hydrogen chloride (Cl) | -1.450 | -1.429 | 24.2 |
| CC(=O)Oc1ncccc1N(C)C + nitric acid (O[N+](=O)[O-]) ⇌ CC(=O)Oc1nc([N+](=O)[O-])ccc1N(C)C + water (O) | -1.265 | -1.207 | 20.4 |
| CC(=O)Oc1ncccc1N(C)C + chlorine (ClCl) ⇌ CC(=O)Oc1nc(Cl)ccc1N(C)C + hydrogen chloride (Cl) | -1.300 | -1.279 | 21.6 |
| CC(=O)Oc1ncccc1N(C)C + nitric acid (O[N+](=O)[O-]) ⇌ CC(=O)Oc1nccc([N+](=O)[O-])c1N(C)C + water (O) | -1.017 | -0.962 | 16.3 |
| CC(=O)Oc1ncccc1N(C)C + chlorine (ClCl) ⇌ CN(C)c1cccnc1OC(=O)CCl + hydrogen chloride (Cl) | -0.950 | -0.917 | 15.5 |
| CC(=O)Oc1ncccc1N(C)C + water (O) ⇌ acetic acid (CC(=O)O) + CN(C)c1cccnc1O | -0.209 | -0.265 | 4.5 |
| CC(=O)Oc1ncccc1N(C)C + methane (C) ⇌ ethane (CC) + CN(C)c1cccnc1OC=O | 0.439 | 0.415 | -7.0 |